# Electron affinities of radicals (calculated, isolated molecules, 298.15 K, ±0.4 kcal/mol)

| radical | anion | electron affinity (kcal/mol) |
| --- | --- | --- |
| OCCC1=CN=C[N]1 | OCCc1cnc[n-]1 | 68.4 |
| [O]c1cnc[nH]1 | [O-]c1cnc[nH]1 | 40.7 |
| OC1=CN=C[N]1 | Oc1cnc[n-]1 | 51.9 |
| [S]c1cnc[nH]1 | [S-]c1cnc[nH]1 | 51.5 |
| SC1=CN=C[N]1 | Sc1cnc[n-]1 | 60.6 |
| C1=NC=C(c2ccccc2)[N]1 | c1ccc(-c2cnc[n-]2)cc1 | 62.6 |